## Conformers, calculated (gas phase, atoms numbered as in the SMILES, hydrogens last, machine-learned potential, ±0.4 kJ/mol)

### CC(=O)NCNC(=O)OCCc1ccccc1

{"conformer": "1", "shape": "C1-C2-N4-C5 179°; C2-N4-C5-N6 -72°; N4-C5-N6-C7 -76°; C5-N6-C7-O8 165°; N6-C7-O9-C10 178°", "relative_energy_kj_per_mol": 0.0}
{"conformer": "2", "shape": "C1-C2-N4-C5 179°; C2-N4-C5-N6 -73°; N4-C5-N6-C7 -79°; C5-N6-C7-O8 168°; N6-C7-O9-C10 -180°", "relative_energy_kj_per_mol": 0.0}
{"conformer": "3", "shape": "C1-C2-N4-C5 173°; C2-N4-C5-N6 -69°; N4-C5-N6-C7 -68°; C5-N6-C7-O8 -12°; N6-C7-O9-C10 -179°", "relative_energy_kj_per_mol": 0.2}
{"conformer": "4", "shape": "C1-C2-N4-C5 175°; C2-N4-C5-N6 -71°; N4-C5-N6-C7 -69°; C5-N6-C7-O8 -13°; N6-C7-O9-C10 173°", "relative_energy_kj_per_mol": 1.9}
{"conformer": "5", "shape": "C1-C2-N4-C5 172°; C2-N4-C5-N6 -69°; N4-C5-N6-C7 -68°; C5-N6-C7-O8 -13°; N6-C7-O9-C10 179°", "relative_energy_kj_per_mol": 3.0}

### NC/C(=N/O)C(N)=O

{"conformer": "1", "shape": "H9-N1-C2-C3 -67°; N1-C2-C3-N4 123°; C3-N4-O5-H13 -5°; C2-C3-C6-N7 13°; C3-C6-N7-H14 174°; hydrogen bond O5-H···O8 1.66 Å; hydrogen bond N7-H···N1 2.03 Å", "relative_energy_kj_per_mol": 0.0}
{"conformer": "2", "shape": "H9-N1-C2-C3 -77°; N1-C2-C3-N4 -121°; C3-N4-O5-H13 -179°; C2-C3-C6-N7 -166°; C3-C6-N7-H14 -179°; hydrogen bond N7-H···O5 1.94 Å", "relative_energy_kj_per_mol": 15.8}
{"conformer": "3", "shape": "H9-N1-C2-C3 57°; N1-C2-C3-N4 2°; C3-N4-O5-H13 179°; C2-C3-C6-N7 169°; C3-C6-N7-H14 179°; hydrogen bond N7-H···O5 1.93 Å", "relative_energy_kj_per_mol": 18.5}

### NC/C(=N\O)C(N)=O

{"conformer": "1", "shape": "H9-N1-C2-C3 171°; N1-C2-C3-N4 -45°; C3-N4-O5-H13 19°; C2-C3-C6-N7 176°; C3-C6-N7-H14 0°; hydrogen bond O5-H···N1 1.79 Å", "relative_energy_kj_per_mol": 0.0}
{"conformer": "2", "shape": "H9-N1-C2-C3 59°; N1-C2-C3-N4 -106°; C3-N4-O5-H13 -180°; C2-C3-C6-N7 179°; C3-C6-N7-H14 3°", "relative_energy_kj_per_mol": 0.5}
{"conformer": "3", "shape": "H9-N1-C2-C3 -62°; N1-C2-C3-N4 -79°; C3-N4-O5-H13 -179°; C2-C3-C6-N7 175°; C3-C6-N7-H14 6°", "relative_energy_kj_per_mol": 1.6}
{"conformer": "4", "shape": "H9-N1-C2-C3 -167°; N1-C2-C3-N4 -69°; C3-N4-O5-H13 -178°; C2-C3-C6-N7 -171°; C3-C6-N7-H14 -176°", "relative_energy_kj_per_mol": 6.1}

### COc1coc(N)c1

{"conformer": "1", "shape": "C1-O2-C3-C4 0°; O5-C6-N7-H13 32°", "relative_energy_kj_per_mol": 0.0}
{"conformer": "2", "shape": "C1-O2-C3-C4 -178°; O5-C6-N7-H13 -157°", "relative_energy_kj_per_mol": 9.2}

### COC(=O)N(C(=O)O)c1ccc(F)cc1

{"conformer": "1", "shape": "C1-O2-C3-O4 0°; O2-C3-N5-C6 -179°; C3-N5-C6-O7 179°; N5-C6-O8-H19 0°; C3-N5-C9-C10 -92°; hydrogen bond O8-H···O4 1.65 Å", "relative_energy_kj_per_mol": 0.0}
{"conformer": "2", "shape": "C1-O2-C3-O4 -1°; O2-C3-N5-C6 -1°; C3-N5-C6-O7 180°; N5-C6-O8-H19 0°; C3-N5-C9-C10 -98°", "relative_energy_kj_per_mol": 24.2}
{"conformer": "3", "shape": "C1-O2-C3-O4 2°; O2-C3-N5-C6 -173°; C3-N5-C6-O7 -172°; N5-C6-O8-H19 180°; C3-N5-C9-C10 -96°", "relative_energy_kj_per_mol": 27.3}
{"conformer": "4", "shape": "C1-O2-C3-O4 0°; O2-C3-N5-C6 4°; C3-N5-C6-O7 3°; N5-C6-O8-H19 -179°; C3-N5-C9-C10 88°", "relative_energy_kj_per_mol": 27.7}

### O=C(N[C@H]1CCCCO1)c1ncno1

{"conformer": "1", "shape": "O1-C2-N3-C4 -10°; C2-N3-C4-C5 73°; O1-C2-C10-N11 176°; N3 on C4 axial", "relative_energy_kj_per_mol": 0.0}
{"conformer": "2", "shape": "O1-C2-N3-C4 -4°; C2-N3-C4-C5 26°; O1-C2-C10-N11 179°; N3 on C4 axial", "relative_energy_kj_per_mol": 2.6}
{"conformer": "3", "shape": "O1-C2-N3-C4 -10°; C2-N3-C4-C5 74°; O1-C2-C10-N11 -2°; N3 on C4 axial", "relative_energy_kj_per_mol": 9.8}
{"conformer": "4", "shape": "O1-C2-N3-C4 161°; C2-N3-C4-C5 -179°; O1-C2-C10-N11 141°; N3 on C4 axial", "relative_energy_kj_per_mol": 12.3}
{"conformer": "5", "shape": "O1-C2-N3-C4 -8°; C2-N3-C4-C5 71°; O1-C2-C10-N11 178°", "relative_energy_kj_per_mol": 14.8}